Calculated reaction enthalpies from bond strengths (gas phase, 298.15 K, bond dissociation enthalpies in kJ/mol, ±2 kJ/mol)

OCCc1cc[nH]c1 + ClCl → Cl + OC(Cl)Cc1cc[nH]c1
Broken: H-C in OCCc1cc[nH]c1 398.6, Cl-Cl in ClCl 242.0
Formed: H-Cl in Cl 431.1, C-Cl in OC(Cl)Cc1cc[nH]c1 357.4
ΔH = 640.6 - 788.5 = -147.9 kJ/mol

OCCc1cccnn1 + Cl → OCCc1ccc(Cl)nn1 + [H][H]
Broken: C-H in OCCc1cccnn1 456.9, Cl-H in Cl 431.1
Formed: C-Cl in OCCc1ccc(Cl)nn1 388.6, H-H in [H][H] 435.4
ΔH = 888.0 - 824.0 = 64.0 kJ/mol

OCCc1ccnc(OC(F)(F)F)c1 + CCl → C + OCC(Cl)c1ccnc(OC(F)(F)F)c1
Broken: H-C in OCCc1ccnc(OC(F)(F)F)c1 381.2, C-Cl in CCl 349.7
Formed: H-C in C 438.0, C-Cl in OCC(Cl)c1ccnc(OC(F)(F)F)c1 313.6
ΔH = 730.9 - 751.6 = -20.7 kJ/mol